Computed positions (Å) and forces (kcal/mol/Å, ±0.2), distorted molecules. Atoms in the order of the SMILES, hydrogens last

CC[C@@H](CO)CCN:

Energy above the relaxed shape: 36.9 kcal/mol

23
positions, forces
C 0.528 -2.468 -0.668 -89.7 39.8 -29.0
C -0.130 -1.865 0.576 -63.1 -95.5 1.8
C -0.135 -0.454 0.799 -3.0 122.0 -20.7
C 1.260 0.212 0.852 -14.7 -64.6 -50.7
O 1.845 0.312 -0.447 -14.3 42.4 -3.8
C -1.094 0.373 -0.141 57.6 -47.7 -69.1
C -1.107 1.850 -0.060 -3.4 19.1 -26.0
N 0.014 2.423 -0.901 14.5 68.0 138.4
H 0.024 -2.037 -1.586 4.4 -9.7 19.6
H 0.381 -3.511 -0.769 5.9 -24.3 7.5
H 1.464 -2.114 -0.812 75.4 11.3 -0.1
H 0.276 -2.378 1.441 8.8 0.3 7.9
H -1.265 -2.247 0.635 49.2 17.2 -8.6
H -0.579 -0.141 1.709 -7.3 -13.7 38.9
H 1.814 -0.517 1.387 25.9 -6.4 17.0
H 1.262 1.125 1.332 -2.4 44.3 25.5
H 1.456 1.188 -0.784 14.3 -36.4 9.0
H -2.048 -0.063 -0.049 -30.0 -8.9 0.8
H -0.705 0.153 -1.219 -22.8 1.9 34.0
H -0.980 2.131 0.952 8.3 16.1 24.9
H -2.093 2.271 -0.378 15.2 -9.4 3.1
H -0.260 2.411 -1.804 -25.0 7.0 -82.2
H 0.112 3.486 -0.537 -3.9 -72.7 -38.1

CO[C@@](O)(CC#N)NC(C)=O:

Energy above the relaxed shape: 99.7 kcal/mol

21
positions, forces
C -1.604 1.548 -1.608 38.2 -129.9 12.5
O -0.236 1.595 -1.180 24.2 -25.4 46.9
C 0.389 0.334 -0.645 -8.1 45.9 -234.7
O 0.330 -0.594 -1.778 -9.7 28.6 8.7
C 1.854 0.658 -0.622 -85.2 -64.6 222.3
C 1.770 1.596 0.714 61.0 -37.6 -46.8
N 2.070 2.119 1.703 -14.5 5.1 3.7
N -0.350 -0.116 0.348 -12.7 -152.1 53.3
C -0.275 -1.439 0.858 152.1 -32.0 -240.6
C -0.603 -1.824 2.089 -90.6 -1.4 179.3
O 0.362 -2.351 0.082 -69.5 83.8 72.1
H -1.767 2.481 -1.871 -32.6 104.7 -15.2
H -2.312 1.091 -0.818 22.9 18.2 -34.5
H -1.509 0.996 -2.580 -24.5 -3.6 23.1
H 0.262 -1.483 -1.417 3.1 -8.7 7.4
H 2.294 1.128 -1.351 43.0 51.3 -95.7
H 2.165 -0.417 -0.332 20.3 48.0 -6.2
H -0.617 0.502 0.976 -37.1 85.1 81.0
H -1.429 -1.100 2.463 26.6 -25.6 -2.5
H 0.199 -1.799 2.893 -15.2 3.0 -31.1
H -1.055 -2.824 2.108 8.3 7.0 -3.1

C#CC/C=C/[S@@](C)=O:

Energy above the relaxed shape: 48.0 kcal/mol

16
positions, forces
C 2.121 -2.195 1.230 -163.2 96.9 68.2
C 1.067 -1.653 1.728 83.5 -3.8 -46.2
C -0.017 -0.608 2.044 57.8 -0.2 35.6
C -0.280 0.423 0.981 -72.1 -50.8 175.4
C 0.114 0.475 -0.169 140.0 1.8 -175.8
S -0.362 1.866 -1.200 74.1 -74.1 -58.5
C -0.850 0.649 -2.590 59.3 111.3 -38.6
O -1.574 2.417 -0.723 -73.6 33.7 35.6
H 2.834 -2.875 1.090 56.6 -50.3 -15.3
H 0.264 0.067 2.963 -2.1 -38.4 -30.5
H -0.853 -1.204 2.385 -15.4 8.4 -6.9
H -0.981 1.116 1.314 -33.6 27.9 11.2
H 1.117 -0.095 -0.431 -54.7 19.5 -3.8
H -1.238 1.408 -3.338 13.5 -23.8 10.0
H 0.006 0.107 -2.989 -6.0 -1.9 5.4
H -1.653 0.156 -2.263 -64.1 -56.2 34.2

CC(=O)C/C=C\P(C)(C)=O:

Energy above the relaxed shape: 115.9 kcal/mol

23
positions, forces
C -1.207 1.508 2.485 -124.0 55.0 -125.9
C -1.606 0.856 1.127 19.0 -55.6 26.5
O -2.084 -0.279 1.037 4.5 33.3 8.7
C -1.222 1.589 -0.076 29.1 116.6 -54.6
C -1.012 0.859 -1.406 -26.2 -0.9 -2.7
C -0.085 -0.095 -1.655 8.7 26.5 78.7
P 1.215 -0.675 -0.386 -221.9 107.0 138.8
C 0.468 -2.312 0.224 -14.2 74.0 -159.2
C 2.461 -1.087 -1.316 42.2 133.9 -169.4
O 1.152 0.439 0.799 36.8 -85.1 -86.6
H -1.793 1.070 3.141 -51.0 -55.2 82.7
H -1.674 2.508 2.354 29.9 0.5 10.4
H -0.249 1.379 2.565 125.8 -1.3 16.7
H -0.209 2.286 0.065 -59.9 -43.8 4.2
H -2.063 2.457 -0.244 40.0 -47.0 8.7
H -1.784 1.151 -2.203 30.7 -16.9 24.1
H -0.173 -0.643 -2.512 1.2 -26.8 -56.2
H 0.490 -2.898 -0.759 -20.4 13.5 26.5
H -0.457 -2.133 0.640 -42.8 3.4 19.7
H 1.147 -2.767 0.718 98.7 -68.6 97.6
H 2.256 -1.695 -2.159 -5.2 -13.0 -12.6
H 3.126 -1.394 -0.722 134.6 -67.6 94.1
H 2.964 0.082 -1.776 -35.6 -81.7 29.6

N#CCC(=O)COC(F)(F)F:

Energy above the relaxed shape: 42.5 kcal/mol

15
positions, forces
N 0.212 -1.580 2.543 -4.2 44.7 -31.2
C -0.005 -0.534 2.039 -21.6 -7.6 38.5
C -0.530 0.883 1.701 -28.8 -65.1 -17.5
C -1.376 0.674 0.281 -56.2 79.4 88.4
O -2.517 1.205 0.292 81.7 -51.5 -19.9
C -0.695 -0.048 -0.797 -48.9 56.7 -64.8
O 0.628 0.172 -0.602 112.3 6.6 -4.3
C 1.518 -0.435 -1.476 10.6 -83.9 69.0
F 2.846 -0.217 -1.307 -50.7 8.0 23.7
F 1.370 -1.889 -1.319 4.7 69.3 -7.4
F 1.254 -0.152 -2.661 -21.5 14.3 -76.1
H -1.417 1.151 2.380 43.6 -4.8 -13.7
H 0.399 1.470 1.750 -21.1 11.0 -10.1
H -1.114 0.447 -1.747 18.4 -19.0 23.0
H -0.903 -1.052 -0.829 -18.3 -58.2 2.4

NC[C@@H]1COC(=O)C1:

Energy above the relaxed shape: 69.0 kcal/mol

17
positions, forces
N 0.820 1.320 1.821 -9.8 -58.0 -59.8
C -0.269 0.923 0.688 12.8 -31.6 179.8
C 0.018 -0.465 0.246 -96.9 -75.5 56.2
C 1.217 -0.545 -0.501 57.2 -53.3 -113.7
O 0.862 -0.238 -1.993 -84.2 9.4 71.3
C -0.642 -0.277 -1.974 58.5 -51.3 -196.1
O -1.127 -0.174 -3.169 23.8 6.9 135.4
C -1.140 -0.994 -0.767 -15.9 46.7 19.8
H 0.703 0.763 2.651 -7.0 0.8 1.0
H 0.830 2.272 2.038 -7.7 34.8 6.0
H -1.184 1.102 1.287 -3.3 -17.9 -23.8
H -0.190 1.654 0.044 11.7 77.6 -90.2
H -0.012 -1.259 1.133 7.9 46.8 -33.5
H 1.947 0.197 -0.301 18.5 4.4 14.8
H 1.611 -1.615 -0.657 -5.1 39.4 20.7
H -2.114 -0.446 -0.594 18.4 -22.2 10.5
H -1.371 -2.116 -0.897 21.2 43.0 1.7